**Calculated tautomeric equilibria (isolated molecules, 298.15 K, ±1.7 kJ/mol)**

{"tautomer_a": "COCOC(=O)NCN", "tautomer_b": "COCOC(O)=NCN", "delta_h_a_to_b_kj_per_mol": 74, "delta_g_a_to_b_kj_per_mol": 78}
{"tautomer_a": "C=CC=CC(=O)C(F)F", "tautomer_b": "C=CC=CC(O)=C(F)F", "delta_h_a_to_b_kj_per_mol": 57, "delta_g_a_to_b_kj_per_mol": 59}
{"tautomer_a": "CC(=O)OCNCCN", "tautomer_b": "C=C(O)OCNCCN", "delta_h_a_to_b_kj_per_mol": 115, "delta_g_a_to_b_kj_per_mol": 116}
{"tautomer_a": "ON=CCOC(F)(F)F", "tautomer_b": "O=NCCOC(F)(F)F", "delta_h_a_to_b_kj_per_mol": 61, "delta_g_a_to_b_kj_per_mol": 61}
{"tautomer_a": "Sc1cocc1Cl", "tautomer_b": "S=C1COC=C1Cl", "delta_h_a_to_b_kj_per_mol": 24, "delta_g_a_to_b_kj_per_mol": 25}
{"tautomer_a": "[N-]=[N+]=NCC(=O)CF", "tautomer_b": "[N-]=[N+]=NC=C(O)CF", "delta_h_a_to_b_kj_per_mol": 18, "delta_g_a_to_b_kj_per_mol": 19}
{"tautomer_a": "[N-]=[N+]=NCC(=O)CF", "tautomer_b": "[N-]=[N+]=NCC(O)=CF", "delta_h_a_to_b_kj_per_mol": 35, "delta_g_a_to_b_kj_per_mol": 37}
{"tautomer_a": "O=Cc1cc(O)ccn1", "tautomer_b": "O=Cc1cc(=O)cc[nH]1", "delta_h_a_to_b_kj_per_mol": 8, "delta_g_a_to_b_kj_per_mol": 8}
{"tautomer_a": "O=Cc1cc(O)ccn1", "tautomer_b": "O=CC1=NC=CC(=O)C1", "delta_h_a_to_b_kj_per_mol": 84, "delta_g_a_to_b_kj_per_mol": 80}